Calculated enthalpies of isomers (gas phase, 298.15 K)

**C6H8N2 (±0.016 eV)**

isomer: relative enthalpy (eV)
- CCc1ncccn1: 0.000
- CCc1ccncn1: 0.005
- NCc1ccccn1: 0.146
- NCc1cccnc1: 0.230
- C=C(C)c1cnc[nH]1: 0.344
- C=Cc1ccc(N)[nH]1: 0.587
- C=CCc1cnc[nH]1: 0.595
- C=Cc1cc(C)[nH]n1: 0.803
- c1ncc(C2CC2)[nH]1: 0.863
- C=C(C)c1ccn[nH]1: 0.869
- C=CCc1cc[nH]n1: 1.064
- C=CCc1ccn[nH]1: 1.065

**C5H6N2O3S2 (±0.02 eV)**

- CS(=O)(=O)c1csc(C(N)=O)n1: 0.000
- CS(=O)(=O)c1nc(C(N)=O)cs1: 0.077
- CC(=O)[C@H](O)Sc1nsc(O)n1: 0.274

**C10H15N5O3S (±0.013 eV)**

- C[C@H]1CCSC[C@]1(C/C(=N/O)c1c[nH]nn1)[N+](=O)[O-]: 0.000
- C[C@H]1CCSC[C@@]1(C/C(=N/O)c1c[nH]nn1)[N+](=O)[O-]: 0.009
- C[C@H]1CCSC[C@@]1(C/C(=N\O)c1c[nH]nn1)[N+](=O)[O-]: 0.059
- C[C@H]1CCSC[C@]1(C/C(=N\O)c1c[nH]nn1)[N+](=O)[O-]: 0.082

**C6H10O2 (±0.008 eV)**

- COC/C=C/C(C)=O: 0.000
- COC/C=C\C(C)=O: 0.037

**C15H19F (±0.011 eV)**

- Fc1ccc([C@@H]2CC[C@@H](C3CC3)CC2)cc1: 0.000
- Fc1ccc([C@@H]2CC[C@H](C3CC3)CC2)cc1: 0.192

**C6H12FN3O (±0.02 eV)**

- NC(=O)NC[C@H]1CN[C@@H](F)C1: 0.000
- CC(=O)NN1CCN(F)CC1: 3.470

**C4H5BrN2S (±0.016 eV)**

- CSc1nc(Br)c[nH]1: 0.000
- CSc1c[nH]c(Br)n1: 0.069

**CH4O2 (±0.007 eV)**

- OCO: 0.000
- COO: 2.746